Electron affinities of radicals (calculated, isolated molecules, 298.15 K, machine-learned potential, ±0.7 kcal/mol):

{"radical": "CC(O)C1CC[N]C1", "anion": "CC(O)C1CC[N-]C1", "electron_affinity_kcal_per_mol": 31.4}
{"radical": "CC([O])Cc1ncc(NC(=O)CC(F)F)c(N)n1", "anion": "CC([O-])Cc1ncc(NC(=O)CC(F)F)c(N)n1", "electron_affinity_kcal_per_mol": 47.4}
{"radical": "CC([O])C1CCNC1", "anion": "CC([O-])C1CCNC1", "electron_affinity_kcal_per_mol": 48.3}
{"radical": "CC([O])CC1c2ncsc2SC1(C)F", "anion": "CC([O-])CC1c2ncsc2SC1(C)F", "electron_affinity_kcal_per_mol": 55.6}
{"radical": "CC([O])OC(c1ncno1)N1CCC1SC1CCCCC1", "anion": "CC([O-])OC(c1ncno1)N1CCC1SC1CCCCC1", "electron_affinity_kcal_per_mol": 71.9}
{"radical": "CC([O])c1nc(F)ns1", "anion": "CC([O-])c1nc(F)ns1", "electron_affinity_kcal_per_mol": 72.1}
{"radical": "CC(O)Cc1ncc(NC(=O)[CH]C(F)F)c(N)n1", "anion": "CC(O)Cc1ncc(NC(=O)[CH-]C(F)F)c(N)n1", "electron_affinity_kcal_per_mol": 74.1}
{"radical": "CC(O)Cc1ncc(NC(=O)CC(F)F)c([NH])n1", "anion": "CC(O)Cc1ncc(NC(=O)CC(F)F)c([NH-])n1", "electron_affinity_kcal_per_mol": 77.0}
{"radical": "CC(O)Cc1ncc([N]C(=O)CC(F)F)c(N)n1", "anion": "CC(O)Cc1ncc([N-]C(=O)CC(F)F)c(N)n1", "electron_affinity_kcal_per_mol": 81.1}